**Proton affinities of C=CCC#CCC(N)=O, calculated (isolated molecules, 298.15 K, from a machine-learned potential, ±2 kJ/mol)**

ion formed,atom,proton affinity (kJ/mol)
C=CCC#CCC(N)=[OH+],O,883.1